Conformers of Cc1c(N)c(/C=N/O)cc2cscc12, computed (gas phase, atoms numbered as in the SMILES, hydrogens last, ±0.1 kcal/mol)

| conformer | shape | energy above the lowest (kcal/mol) |
| --- | --- | --- |
| 1 | C2-C3-N4-H18 -165°; C3-C5-C6-N7 -4°; C6-N7-O8-H21 -179°; hydrogen bond N4-H···N7 1.98 Å | 0.00 |
| 2 | C2-C3-N4-H18 18°; C3-C5-C6-N7 149°; C6-N7-O8-H21 178° | 3.59 |
| 3 | C2-C3-N4-H18 -157°; C3-C5-C6-N7 151°; C6-N7-O8-H21 177° | 4.60 |